Reaction energies (calculated, gas phase, 298.15 K, from a machine-learned potential, ±0.9 kcal/mol):

reaction                                                                                                                     type                                                ΔH (kcal/mol)
O=C1CCC([N+](=O)[O-])CC1c1ccccc1 + O[N+](=O)[O-] (nitric acid) = O=C1CCC([N+](=O)[O-])CC1c1cccc([N+](=O)[O-])c1 + O (water)  nitration of the aromatic ring with nitric acid     -31.0
O=C1CCC([N+](=O)[O-])CC1c1ccccc1 + CN (methylamine) = CN=C1CCC([N+](=O)[O-])CC1c1ccccc1 + O (water)                          imine formation with methylamine                    -0.4
O=C1CCC([N+](=O)[O-])CC1c1ccccc1 + NO (hydroxylamine) = O=[N+]([O-])C1CCC(=NO)C(c2ccccc2)C1 + O (water)                      oxime formation                                     -12.1
O=C1CCC([N+](=O)[O-])CC1c1ccccc1 + C#N (hydrogen cyanide) = N#CC1(O)CCC([N+](=O)[O-])CC1c1ccccc1                             addition of hydrogen cyanide to the carbonyl group  -15.8
O=C1CCC([N+](=O)[O-])CC1c1ccccc1 + CO (methanol) = COC1(O)CCC([N+](=O)[O-])CC1c1ccccc1                                       addition of methanol to the carbonyl group          -14.0
O=C1CCC([N+](=O)[O-])CC1c1ccccc1 + O[N+](=O)[O-] (nitric acid) = O=C1CCC([N+](=O)[O-])CC1c1ccc([N+](=O)[O-])cc1 + O (water)  nitration of the aromatic ring with nitric acid     -30.0
O=C1CCC([N+](=O)[O-])CC1c1ccccc1 + ClCl (chlorine) = O=C1CCC([N+](=O)[O-])CC1(Cl)c1ccccc1 + Cl (hydrogen chloride)           chlorination of a saturated carbon                  -27.3
O=C1CCC([N+](=O)[O-])CC1c1ccccc1 + O (water) = O=[N+]([O-])C1CCC(O)(O)C(c2ccccc2)C1                                          hydration of the carbonyl group                     -10.1
O=C1CCC(c2ccccc2)CC1Br + O[N+](=O)[O-] (nitric acid) = O=C1CCC(c2ccc([N+](=O)[O-])cc2)CC1Br + O (water)                      nitration of the aromatic ring with nitric acid     -30.3
O=C1CCC(c2ccccc2)CC1Br + O (water) = OC1(O)CCC(c2ccccc2)CC1Br                                                                hydration of the carbonyl group                     -9.7
O=C1CCC(c2ccccc2)CC1Br + C#N (hydrogen cyanide) = N#CC1(O)CCC(c2ccccc2)CC1Br                                                 addition of hydrogen cyanide to the carbonyl group  -14.9
O=C1CCC(c2ccccc2)CC1Br + Cl (hydrogen chloride) = O=C1CCC(c2ccccc2)CC1Cl + Br (hydrogen bromide)                             exchange of bromine for chlorine                    2.5
O=C1CCC(c2ccccc2)CC1Br + ClCl (chlorine) = O=C1CCC(c2cccc(Cl)c2)CC1Br + Cl (hydrogen chloride)                               chlorination of the aromatic ring                   -29.5
O=C1CCC(c2ccccc2)CC1Br + ClCl (chlorine) = O=C1CCC(c2ccc(Cl)cc2)CC1Br + Cl (hydrogen chloride)                               chlorination of the aromatic ring                   -29.2
O=C1CCC(c2ccccc2)CC1Br + CO (methanol) = COC1(O)CCC(c2ccccc2)CC1Br                                                           addition of methanol to the carbonyl group          -13.0
O=C1CCC(c2ccccc2)CC1Br = O=C1C=CC(c2ccccc2)CC1 + Br (hydrogen bromide)                                                       loss of hydrogen bromide                            12.5